Heats of reaction (computed, isolated molecules, 298.15 K, machine-learned potential, ±3 kJ/mol):

reaction: reaction enthalpy (kJ/mol)
C#CCCOC(=O)C=C + O (water) -> C#CCCOC(=O)C(C)O: -49
CNC(=O)OCC(C)C + O (water) -> CC(C)COC(=O)O + CN (methylamine): 36
C=CC=CC(=O)C#CC + Br (hydrogen bromide) -> C=CCC(Br)C(=O)C#CC: -35
O=C(O)c1nc(S)cs1 -> Sc1cscn1 + O=C=O (carbon dioxide): -26
C#Cc1cocc1C=O + NO (hydroxylamine) -> C#Cc1cocc1C=NO + O (water): -63
C=CCOC=C[N+](=O)[O-] + C (methane) -> C=C (ethylene) + CCOC=C[N+](=O)[O-]: 12
C=CCC1COOC1 + C (methane) -> C=CC (propene) + CC1COOC1: 10
CN(CC(C)(C)C)N=O + ClCl (chlorine) -> CN(N=O)C(Cl)C(C)(C)C + Cl (hydrogen chloride): -122
C=CCCN=C=S + ClCl (chlorine) -> C=CCC(Cl)N=C=S + Cl (hydrogen chloride): -118
NC(=O)C1NCCS1 + C (methane) -> CC1NCCS1 + NC=O (formamide): 31
C#Cc1ccc(O)o1 + O[N+](=O)[O-] (nitric acid) -> C#Cc1oc(O)cc1[N+](=O)[O-] + O (water): -105